Tautomeric equilibria, computed (gas phase, 298.15 K, ±1.5 to 3 kJ/mol)

tautomer A: tautomer B, ΔH (A to B) (kJ/mol), ΔG (A to B) (kJ/mol), B at equilibrium (%)
ON=Cc1nsnc1C(CB(O)O)c1nnns1: ON=C=C1NSN=C1C(CB(O)O)c1nnns1, 213, 206, <1
ON=Cc1nsnc1C(CB(O)O)c1nnns1: O=NCc1nsnc1C(CB(O)O)c1nnns1, 77, 71, <1
ON=Cc1nsnc1C(CB(O)O)c1nnns1: O=NC=C1NSN=C1C(CB(O)O)c1nnns1, 153, 147, <1
ON=Cc1nsnc1O: ON=C=C1NSN=C1O, 216, 209, <1
ON=Cc1nsnc1O: O=C1NSNC1=C=NO, 214, 208, <1
ON=Cc1nsnc1O: O=NC=C1NSNC1=O, 174, 167, <1
ON=Cc1nsnc1O: O=NCc1ns[nH]c1=O, 109, 104, <1
ON=Cn1cc(S)nn1: ON=CN1CC(=S)N=N1, 74, 76, <1
ON=Cn1cc(S)nn1: O=NCn1cc(S)nn1, 74, 70, <1
ON=Cn1cc(S)nn1: O=NCN1CC(=S)N=N1, 151, 153, <1
ON=Cn1cccc1: O=NCn1cccc1, 73, 73, <1
ON=Cn1ccnn1: O=NCn1ccnn1, 74, 70, <1
ON=Cn1cncn1: O=NCn1cncn1, 76, 72, <1
ON=Cn1cnnc1O: O=NCn1cnnc1O, 69, 68, <1
ON=Cn1cnnc1O: O=c1[nH]ncn1C=NO, -64, -64, >99
ON=Cn1cnnc1O: O=NCn1cn[nH]c1=O, 8, 6, 8
ON=Cn1nccn1: O=NCn1nccn1, 58, 55, <1
ON=Cn1ncnn1: O=NCn1ncnn1, 53, 53, <1
ON=Cn1nnnc1F: O=NCn1nnnc1F, 56, 56, <1